**Enthalpies of isomers of C7H13F2N4O3PS (computed, gas phase, 298.15 K, ±1.2 kJ/mol)**

isomer	relative enthalpy (kJ/mol)
C[P@@]([C@H](F)OC[C@@H](F)CS(C)(=O)=O)n1cnnn1	0.0
C[P@@]([C@@H](F)OC[C@H](F)CS(C)(=O)=O)n1cnnn1	4.8
C[P@@]([C@@H](F)OC[C@@H](F)CS(C)(=O)=O)n1cnnn1	9.6
C[P@@]([C@H](F)OC[C@H](F)CS(C)(=O)=O)n1cnnn1	10.1